Bonds broken and formed (calculated, gas phase, 298.15 K, bond dissociation enthalpies in kJ/mol, ±2 kJ/mol)

CC(=O)Nc1cocc1C(=O)O + hydrogen chloride, Cl -> O=C(CCl)Nc1cocc1C(=O)O + hydrogen, [H][H]; broken C-H in CC(=O)Nc1cocc1C(=O)O 409, Cl-H in hydrogen chloride, Cl 431; formed C-Cl in O=C(CCl)Nc1cocc1C(=O)O 328, H-H in hydrogen, [H][H] 435; ΔH 840 - 763 = 77 kJ/mol